**Conformers of CN(CCl)[C@]1(C(N)=O)CCNC[C@@H]2CCCC[C@@H]2C1, computed (isolated molecules, atoms numbered as in the SMILES, hydrogens last, ±0.4 kJ/mol)**

conformer,shape,relative energy (kJ/mol)
1,C1-N2-C3-Cl4 -58°; C1-N2-C5-C6 -147°; N2-C5-C6-N7 32°; C5-C6-N7-H25 -11°; C12 on C13 equatorial; C19 on C18 axial,0.00
2,C1-N2-C3-Cl4 57°; C1-N2-C5-C6 156°; N2-C5-C6-N7 -40°; C5-C6-N7-H25 180°; C12 on C13 equatorial; C19 on C18 axial,3.88
3,C1-N2-C3-Cl4 54°; C1-N2-C5-C6 155°; N2-C5-C6-N7 -30°; C5-C6-N7-H25 -172°; C12 on C13 axial; C19 on C18 equatorial,10.56
4,C1-N2-C3-Cl4 82°; C1-N2-C5-C6 -171°; N2-C5-C6-N7 47°; C5-C6-N7-H25 -172°; C12 on C13 axial; C19 on C18 equatorial,19.92
5,C1-N2-C3-Cl4 -109°; C1-N2-C5-C6 -75°; N2-C5-C6-N7 171°; C5-C6-N7-H25 175°; C12 on C13 axial; C19 on C18 equatorial,23.37